## Computed geometry of CCCC(=O)CCCO, C7H14O2 (isolated molecules, Å, at the energy minimum)

23
CCCC(=O)CCCO
C -0.4197 -0.5797 -3.1688
C -1.2424 -1.1476 -2.0205
C -1.3082 -0.1996 -0.8343
C 0.0041 -0.0345 -0.1028
O 0.9212 -0.8171 -0.2460
C 0.1027 1.1667 0.8137
C 1.2997 1.1380 1.7507
C 1.0659 0.2587 2.9684
O 0.5838 -1.0324 2.6371
H -0.3955 -1.2663 -4.0132
H 0.6072 -0.3994 -2.8560
H -0.8415 0.3637 -3.5188
H -2.2581 -1.3530 -2.3606
H -0.8145 -2.0944 -1.6923
H -1.6678 0.7882 -1.1360
H -2.0180 -0.5588 -0.0818
H 0.1452 2.0394 0.1545
H -0.8356 1.2549 1.3674
H 1.5256 2.1478 2.0970
H 2.1719 0.7829 1.1993
H 1.9864 0.1904 3.5552
H 0.2998 0.7020 3.6056
H 1.0877 -1.3498 1.8821

Rotational constants (GHz): 3.573, 0.776, 0.742